Calculated conformers (gas phase, atoms numbered as in the SMILES, hydrogens last, ±0.004 eV)

CC(=O)CCC=C=CC(F)(F)F

conformer: shape | ΔE (eV)
1: C1-C2-C4-C5 171°; C2-C4-C5-C6 -66°; C4-C5-C6-C7 -105°; C7-C8-C9-F10 123° | 0.000
2: C1-C2-C4-C5 -173°; C2-C4-C5-C6 66°; C4-C5-C6-C7 112°; C7-C8-C9-F10 -1° | 0.019
3: C1-C2-C4-C5 173°; C2-C4-C5-C6 177°; C4-C5-C6-C7 114°; C7-C8-C9-F10 124° | 0.036
4: C1-C2-C4-C5 -153°; C2-C4-C5-C6 74°; C4-C5-C6-C7 -92°; C7-C8-C9-F10 -1° | 0.048

C=CCS/C=C\C#N

1: C1-C2-C3-S4 118°; C2-C3-S4-C5 -62°; C3-S4-C5-C6 -174° | 0.000
2: C1-C2-C3-S4 3°; C2-C3-S4-C5 70°; C3-S4-C5-C6 -180° | 0.051
3: C1-C2-C3-S4 -118°; C2-C3-S4-C5 -75°; C3-S4-C5-C6 173° | 0.072
4: C1-C2-C3-S4 115°; C2-C3-S4-C5 166°; C3-S4-C5-C6 179° | 0.076

15
C=CCS/C=C\C#N conformer 1, 0.000 eV
C 1.04 -2.04 1.20
C 1.56 -1.00 0.54
C 1.22 -0.68 -0.87
S 0.44 0.95 -1.05
C -0.99 0.70 -0.11
C -2.00 1.58 -0.00
C -1.99 2.83 -0.69
N -1.98 3.84 -1.26
H 1.30 -2.25 2.22
H 0.34 -2.71 0.71
H 2.25 -0.34 1.04
H 2.12 -0.59 -1.48
H 0.58 -1.44 -1.32
H -1.03 -0.23 0.45
H -2.85 1.36 0.62

15
C=CCS/C=C\C#N conformer 2, 0.051 eV
C 1.87 1.18 -0.11
C 1.42 0.85 -1.31
C 0.51 -0.29 -1.65
S -0.08 -1.29 -0.26
C -1.14 -0.14 0.48
C -1.86 -0.38 1.60
C -1.79 -1.63 2.28
N -1.74 -2.65 2.83
H 1.61 0.61 0.77
H 2.53 2.03 0.02
H 1.71 1.45 -2.17
H -0.36 0.06 -2.21
H 1.03 -1.00 -2.29
H -1.22 0.83 0.00
H -2.51 0.38 2.00

15
C=CCS/C=C\C#N conformer 3, 0.072 eV
C 2.83 1.01 0.43
C 1.77 0.21 0.34
C 1.07 -0.10 -0.94
S -0.66 0.45 -0.97
C -1.36 -0.77 0.04
C -2.64 -0.77 0.47
C -3.54 0.28 0.14
N -4.28 1.14 -0.13
H 3.24 1.49 -0.45
H 3.30 1.22 1.38
H 1.36 -0.24 1.24
H 1.55 0.42 -1.77
H 1.09 -1.17 -1.16
H -0.72 -1.60 0.32
H -3.01 -1.58 1.07

15
C=CCS/C=C\C#N conformer 4, 0.076 eV
C 2.79 1.46 0.90
C 2.19 0.50 0.20
C 0.92 -0.15 0.62
S -0.38 0.26 -0.59
C -1.58 -0.90 -0.14
C -2.78 -1.02 -0.73
C -3.20 -0.16 -1.79
N -3.53 0.53 -2.66
H 2.37 1.82 1.83
H 3.72 1.90 0.57
H 2.63 0.16 -0.73
H 0.62 0.19 1.61
H 1.02 -1.24 0.63
H -1.32 -1.58 0.66
H -3.48 -1.77 -0.40

COCC[C@@H](CO)Oc1ccccc1

1: C1-O2-C3-C4 169°; O2-C3-C4-C5 -58°; C3-C4-C5-C6 -177°; C4-C5-C6-O7 180°; C5-C6-O7-H25 -60° | 0.000
2: C1-O2-C3-C4 176°; O2-C3-C4-C5 -62°; C3-C4-C5-C6 175°; C4-C5-C6-O7 59°; C5-C6-O7-H25 55° | 0.011
3: C1-O2-C3-C4 -79°; O2-C3-C4-C5 -74°; C3-C4-C5-C6 68°; C4-C5-C6-O7 -78°; C5-C6-O7-H25 70°; hydrogen bond O7-H···O2 1.84 Å | 0.066
4: C1-O2-C3-C4 -178°; O2-C3-C4-C5 -176°; C3-C4-C5-C6 179°; C4-C5-C6-O7 60°; C5-C6-O7-H25 54° | 0.086
5: C1-O2-C3-C4 174°; O2-C3-C4-C5 -64°; C3-C4-C5-C6 175°; C4-C5-C6-O7 -73°; C5-C6-O7-H25 72° | 0.092

NC[C@@H](F)CC(F)F

1: H9-N1-C2-C3 68°; N1-C2-C3-F4 -64°; C2-C3-C5-C6 180°; C3-C5-C6-F7 179° | 0.000
2: H9-N1-C2-C3 -56°; N1-C2-C3-F4 58°; C2-C3-C5-C6 179°; C3-C5-C6-F7 179° | 0.008
3: H9-N1-C2-C3 -63°; N1-C2-C3-F4 63°; C2-C3-C5-C6 -179°; C3-C5-C6-F7 -64° | 0.010
4: H9-N1-C2-C3 -179°; N1-C2-C3-F4 -70°; C2-C3-C5-C6 52°; C3-C5-C6-F7 173° | 0.027
5: H9-N1-C2-C3 177°; N1-C2-C3-F4 67°; C2-C3-C5-C6 -60°; C3-C5-C6-F7 -169° | 0.057

16
NC[C@@H](F)CC(F)F conformer 1, 0.000 eV
N -0.70 -2.10 -0.06
C -0.51 -1.17 1.05
C 0.33 0.01 0.62
F 1.60 -0.48 0.29
C -0.21 0.74 -0.59
C 0.66 1.91 -0.97
F 0.15 2.53 -2.06
F 0.68 2.83 0.04
H 0.19 -2.54 -0.28
H -1.33 -2.84 0.21
H -1.49 -0.79 1.35
H -0.04 -1.61 1.93
H 0.47 0.69 1.46
H -0.29 0.06 -1.43
H -1.21 1.13 -0.37
H 1.69 1.64 -1.19

16
NC[C@@H](F)CC(F)F conformer 2, 0.008 eV
N -1.40 -2.23 0.78
C -0.26 -1.56 0.18
C -0.33 -0.05 0.15
F -0.46 0.40 1.47
C 0.91 0.59 -0.44
C 0.81 2.09 -0.49
F 1.96 2.60 -1.00
F -0.20 2.45 -1.33
H -1.54 -1.88 1.72
H -2.24 -2.03 0.26
H 0.64 -1.85 0.73
H -0.14 -1.92 -0.85
H -1.23 0.28 -0.38
H 1.78 0.32 0.17
H 1.07 0.23 -1.45
H 0.62 2.55 0.47

16
NC[C@@H](F)CC(F)F conformer 3, 0.010 eV
N 1.58 -1.78 1.16
C 1.31 -0.43 0.68
C -0.04 -0.38 0.03
F -1.00 -0.69 1.01
C -0.39 0.98 -0.53
C -1.76 1.01 -1.15
F -1.80 0.17 -2.22
F -2.03 2.26 -1.61
H 0.91 -2.02 1.87
H 2.50 -1.83 1.58
H 1.34 0.34 1.47
H 2.06 -0.17 -0.07
H -0.12 -1.16 -0.73
H 0.33 1.26 -1.30
H -0.35 1.72 0.26
H -2.56 0.72 -0.47

16
NC[C@@H](F)CC(F)F conformer 4, 0.027 eV
N 1.85 0.03 0.33
C 1.02 -0.56 -0.71
C -0.31 -1.00 -0.15
F -0.09 -2.10 0.69
C -1.03 0.05 0.69
C -1.17 1.36 -0.02
F -1.94 2.20 0.71
F -1.79 1.19 -1.22
H 2.73 0.33 -0.06
H 2.07 -0.67 1.03
H 0.84 0.18 -1.49
H 1.47 -1.44 -1.20
H -0.95 -1.34 -0.96
H -0.46 0.22 1.60
H -2.02 -0.31 0.95
H -0.22 1.86 -0.21

CS(=O)(=O)/C=C/C(=O)CC=O

1: C1-S2-C5-C6 113°; C5-C6-C7-O8 2°; C6-C7-C9-C10 -66°; C7-C9-C10-O11 1° | 0.000
2: C1-S2-C5-C6 -110°; C5-C6-C7-O8 -172°; C6-C7-C9-C10 -77°; C7-C9-C10-O11 13° | 0.019
3: C1-S2-C5-C6 121°; C5-C6-C7-O8 -167°; C6-C7-C9-C10 -80°; C7-C9-C10-O11 110° | 0.022
4: C1-S2-C5-C6 119°; C5-C6-C7-O8 4°; C6-C7-C9-C10 -179°; C7-C9-C10-O11 127° | 0.023

19
CS(=O)(=O)/C=C/C(=O)CC=O conformer 1, 0.000 eV
C 1.54 -2.85 0.48
S 1.39 -1.40 1.47
O 2.65 -1.16 2.11
O 0.19 -1.50 2.24
C 1.17 -0.13 0.27
C 0.01 0.53 0.20
C -0.16 1.64 -0.78
O 0.71 1.97 -1.54
C -1.50 2.35 -0.76
C -2.63 1.44 -1.20
O -2.47 0.29 -1.51
H 2.38 -2.73 -0.20
H 1.72 -3.66 1.18
H 0.61 -3.00 -0.06
H 2.02 0.11 -0.35
H -0.81 0.25 0.85
H -1.46 3.22 -1.41
H -1.73 2.70 0.25
H -3.62 1.91 -1.23

19
CS(=O)(=O)/C=C/C(=O)CC=O conformer 2, 0.019 eV
C 1.98 2.19 0.38
S 0.42 1.97 1.17
O -0.47 3.00 0.71
O 0.65 1.78 2.58
C -0.13 0.43 0.53
C -1.16 0.37 -0.31
C -1.69 -0.89 -0.88
O -2.53 -0.85 -1.76
C -1.19 -2.23 -0.37
C 0.17 -2.61 -0.90
O 0.92 -1.85 -1.47
H 2.63 1.35 0.64
H 2.39 3.12 0.77
H 1.82 2.26 -0.69
H 0.42 -0.43 0.90
H -1.65 1.28 -0.64
H -1.90 -2.99 -0.68
H -1.14 -2.24 0.72
H 0.46 -3.65 -0.71

19
CS(=O)(=O)/C=C/C(=O)CC=O conformer 3, 0.022 eV
C 1.70 -0.91 -2.45
S 1.94 0.24 -1.14
O 1.97 1.56 -1.69
O 3.02 -0.23 -0.32
C 0.45 0.10 -0.21
C 0.50 -0.26 1.07
C -0.69 -0.29 1.97
O -0.54 -0.41 3.16
C -2.07 -0.15 1.36
C -2.38 1.31 1.09
O -2.45 1.78 -0.02
H 1.60 -1.91 -2.04
H 2.59 -0.84 -3.07
H 0.82 -0.62 -3.02
H -0.45 0.41 -0.73
H 1.45 -0.51 1.53
H -2.78 -0.52 2.10
H -2.16 -0.70 0.43
H -2.51 1.94 1.98

19
CS(=O)(=O)/C=C/C(=O)CC=O conformer 4, 0.023 eV
C 0.03 2.44 2.56
S -0.04 2.48 0.80
O 0.91 3.44 0.33
O -1.41 2.55 0.40
C 0.58 0.89 0.36
C -0.19 0.04 -0.33
C 0.36 -1.28 -0.78
O 1.47 -1.65 -0.47
C -0.56 -2.12 -1.63
C 0.06 -3.43 -2.02
O -0.47 -4.49 -1.82
H 1.06 2.30 2.88
H -0.32 3.42 2.89
H -0.62 1.66 2.93
H 1.61 0.67 0.61
H -1.21 0.31 -0.58
H -0.80 -1.55 -2.53
H -1.50 -2.30 -1.10
H 1.05 -3.37 -2.51

CC(=O)[C@@H]1CC[C@@H](C=O)C[C@@H]1C(C)C

1: C1-C2-C4-C5 -85°; C6-C7-C8-O9 -7°; C10-C11-C12-C13 -176°; C2 on C4 axial; C8 on C7 axial; C12 on C11 equatorial | 0.000
2: C1-C2-C4-C5 -69°; C6-C7-C8-O9 132°; C10-C11-C12-C13 63°; C2 on C4 axial; C8 on C7 axial; C12 on C11 equatorial | 0.037
3: C1-C2-C4-C5 -102°; C6-C7-C8-O9 -7°; C10-C11-C12-C13 -63°; C2 on C4 axial; C8 on C7 axial; C12 on C11 equatorial | 0.060
4: C1-C2-C4-C5 -106°; C6-C7-C8-O9 131°; C10-C11-C12-C13 -64°; C2 on C4 axial; C8 on C7 axial; C12 on C11 equatorial | 0.068
5: C1-C2-C4-C5 -169°; C6-C7-C8-O9 123°; C10-C11-C12-C13 167°; C2 on C4 equatorial; C8 on C7 equatorial; C12 on C11 axial | 0.087